Bonds broken and formed, calculated (gas phase, 298.15 K, bond dissociation enthalpies in kcal/mol, machine-learned potential, ±0.5 kcal/mol)

CC(C)C1CCCSC1 + hydrogen fluoride, F → FC1CCCSC1 + propane, CCC: ΔH 8.0 kcal/mol
  broken: C-C in CC(C)C1CCCSC1 84.4, F-H in hydrogen fluoride, F 136.3
  formed: C-F in FC1CCCSC1 114.3, C-H in propane, CCC 98.4